# Cross cut from gold, Au46, computed

Root-mean-square spreads of the atoms along three axes (Å): as cut 3.5 × 3.4 × 3.3, relaxed 3.0 × 2.7 × 2.0

Energy released: 31.3 eV, error not measured

As cut (Å):
Au (-8.08, -0.04, -0.02); Au (-6.08, -2.02, 0.01); Au (-6.09, 0.01, -2.01); Au (-4.04, -2.04, -2.03); Au (-4.05, -0.01, -0.02); Au (-2.03, -2.03, -0.00); Au (-1.99, 0.02, -1.99); Au (-0.02, -8.11, -0.04); Au (0.05, -6.06, -1.99); Au (-0.02, -6.08, 2.02); Au (-0.01, -4.07, -0.02); Au (-0.02, -2.02, -6.06); Au (0.02, -1.99, -2.03); Au (0.01, -1.98, 2.02); Au (0.05, -2.03, 6.05); Au (0.01, 0.00, -8.10); Au (-0.02, 0.02, -4.02); Au (0.02, -0.01, 0.00); Au (0.01, -0.06, 4.08); Au (-0.02, -0.02, 8.06); Au (0.02, 2.02, -2.04); Au (-0.02, 1.98, 2.03); Au (0.00, 4.06, 0.00); Au (0.00, 6.06, -2.01); Au (0.03, 6.10, 2.00); Au (-0.01, 8.07, -0.01); Au (2.07, -10.09, 0.01); Au (2.03, -6.09, -0.01); Au (2.04, -2.01, -8.08); Au (2.05, -2.02, -4.07); Au (2.00, -2.02, -0.01); Au (2.02, -2.03, 4.03); Au (2.01, -2.03, 8.07); Au (2.05, -0.01, -6.05); Au (2.06, -0.04, -2.04); Au (2.02, -0.01, 2.01); Au (2.04, 0.02, 6.06); Au (2.05, 1.96, -0.02); Au (2.02, 6.03, 0.00); Au (4.05, -2.02, -2.02); Au (4.03, 0.03, -0.00); Au (6.05, -2.04, 0.04); Au (6.13, -0.03, -2.03); Au (8.10, -2.05, -2.04); Au (8.11, 0.00, -0.02); Au (10.14, -2.01, -0.00)

Relaxed (Å):
Au (-4.12, 1.42, 1.21); Au (-3.89, -1.26, 1.31); Au (-3.13, 0.11, -0.95); Au (-1.98, -1.22, -3.01); Au (-1.85, 0.28, 2.26); Au (-2.29, -2.46, -0.56); Au (-2.23, 1.54, -3.13); Au (1.82, -5.66, 1.00); Au (1.90, -4.33, -1.33); Au (0.39, -4.22, 2.94); Au (-0.39, -4.20, 0.28); Au (-0.42, -2.41, -4.85); Au (-0.44, -3.36, -2.32); Au (-1.77, -2.70, 2.19); Au (-0.55, -2.16, 4.51); Au (-0.34, 0.31, -4.68); Au (-0.17, 0.41, -1.63); Au (-0.06, -1.14, 0.61); Au (0.61, -0.06, 3.22); Au (1.26, -0.52, 5.77); Au (0.35, 2.62, -3.31); Au (0.49, 1.58, 1.16); Au (-3.21, 2.80, -0.93); Au (-1.76, 4.24, -2.73); Au (-1.83, 2.92, 1.49); Au (-2.10, 5.11, -0.11); Au (3.23, -4.62, 3.04); Au (4.25, -4.25, 0.48); Au (1.83, -1.09, -5.66); Au (1.96, -2.97, -3.67); Au (2.00, -2.83, 1.08); Au (4.31, -2.14, 2.47); Au (2.17, -2.49, 4.21); Au (2.16, 0.67, -3.62); Au (2.01, -1.33, -1.35); Au (2.61, -0.17, 1.15); Au (3.25, 0.00, 3.82); Au (2.13, 1.82, -1.05); Au (-0.15, 3.33, -0.72); Au (4.18, -3.11, -2.07); Au (4.49, 1.54, 0.43); Au (4.95, -1.22, 0.04); Au (4.06, -1.23, -4.13); Au (6.23, -1.36, -2.46); Au (4.32, 0.50, -2.03); Au (6.50, -3.37, -0.65)

# Stick-man cut from diamond, C30H44, heated, 1.5 ps at each temperature

temperature (K),bonds left from before heating,pieces,outcome
300,100%,1,holds its shape
700,100%,1,holds its shape
1100,100%,1,holds its shape
1600,100%,1,bends but holds
2200,100%,1,holds its shape